# Proton affinities, calculated (isolated molecules, 298.15 K, machine-learned potential, ±0.5 kcal/mol)

## C=Cc1csc(F)n1

ion formed,atom,proton affinity (kcal/mol)
C=Cc1csc(F)[nH+]1,N,207.5

## C=Cc1csc(N)n1

ion formed,atom,proton affinity (kcal/mol)
C=Cc1csc(N)[nH+]1,N,223.7
C=Cc1csc([NH3+])n1,N,200.0